Computed reaction enthalpies from bond strengths (isolated molecules, 298.15 K, bond dissociation enthalpies in kcal/mol, from a machine-learned potential, ±0.5 kcal/mol)

CCC=COP(=O)(O)O + chloromethane, CCl → methane, C + O=P(O)(O)OC=CCCCl; broken H-C in CCC=COP(=O)(O)O 101.8, C-Cl in chloromethane, CCl 83.6; formed H-C in methane, C 104.7, C-Cl in O=P(O)(O)OC=CCCCl 85.2; ΔH 185.4 - 189.9 = -4.5 kcal/mol